Bond dissociation enthalpy by substituent (calculated, gas phase, 298.15 K, from a machine-learned potential, ±0.5 kcal/mol)

substituent: molecule; product; bond dissociation enthalpy (kcal/mol)
isopropyl: CCCOCC(C)C; CCC[O] + [CH2]C(C)C; 86.5
acetamido: CCCOCNC(C)=O; CCC[O] + [CH2]NC(C)=O; 81.2
nitro: CCCOC[N+](=O)[O-]; CCC[O] + [CH2][N+](=O)[O-]; 87.1
ethyl: CCCOCCC; [CH2]CC + CCC[O]; 86.1
methoxy: CCCOCOC; CCC[O] + [CH2]OC; 88.8

isopropenyl: C=C(C)C(=O)C(=O)P(C)C; C=C(C)[C]=O + CP(C)[C]=O; 65.6
allyl: C=CCC(=O)C(=O)P(C)C; C=CC[C]=O + CP(C)[C]=O; 67.0
cyclobutyl: CP(C)C(=O)C(=O)C1CCC1; CP(C)[C]=O + O=[C]C1CCC1; 67.2
H: CP(C)C(=O)C=O; CP(C)[C]=O + [CH]=O; 65.5
2-thienyl: CP(C)C(=O)C(=O)c1cccs1; CP(C)[C]=O + O=[C]c1cccs1; 66.9

trifluoromethyl: Oc1cccc(C(F)(F)F)c1; Oc1[c]c(C(F)(F)F)ccc1 + [H]; 114.9
acetamido: CC(=O)Nc1cccc(O)c1; CC(=O)Nc1[c]c(O)ccc1 + [H]; 113.6
methyl: Cc1cccc(O)c1; Cc1[c]c(O)ccc1 + [H]; 113.1
bromo: Oc1cccc(Br)c1; Oc1[c]c(Br)ccc1 + [H]; 114.6
cyano: N#Cc1cccc(O)c1; N#Cc1[c]c(O)ccc1 + [H]; 115.2